Electron affinities of radicals (computed, isolated molecules, 298.15 K, machine-learned potential, ±2 kJ/mol):

radical,anion,electron affinity (kJ/mol)
CP(C)(=O)C1CCC[C](C(N)=O)C1,CP(C)(=O)C1CCC[C-](C(N)=O)C1,156.7
[CH2]C(=O)N(C)Cc1ccc(F)cc1,[CH2-]C(=O)N(C)Cc1ccc(F)cc1,180.7
[O]C1CCCC1Br,[O-]C1CCCC1Br,235.1
Fc1ccc(C=C[S])cc1,Fc1ccc(C=C[S-])cc1,237.6
Brc1ccc2c(c1)[N]C=C2,Brc1ccc2cc[n-]c2c1,264.5
CP(C)(=O)C1CCCC(C([NH])=O)C1,CP(C)(=O)C1CCCC(C([NH-])=O)C1,308.4